## Computed conformers (gas phase, atoms numbered as in the SMILES, hydrogens last, from a machine-learned potential, ±0.4 kJ/mol)

### COC/C(CN)=N\O

{"conformer": "1", "shape": "C1-O2-C3-C4 180°; O2-C3-C4-C5 0°; C3-C4-C5-N6 -180°; C4-C5-N6-H16 57°; C4-N7-O8-H18 180°", "energy_above_the_lowest_kj_per_mol": 0.0}
{"conformer": "2", "shape": "C1-O2-C3-C4 179°; O2-C3-C4-C5 9°; C3-C4-C5-N6 61°; C4-C5-N6-H16 168°; C4-N7-O8-H18 180°", "energy_above_the_lowest_kj_per_mol": 1.5}
{"conformer": "3", "shape": "C1-O2-C3-C4 -73°; O2-C3-C4-C5 -72°; C3-C4-C5-N6 -69°; C4-C5-N6-H16 166°; C4-N7-O8-H18 -180°", "energy_above_the_lowest_kj_per_mol": 3.5}
{"conformer": "4", "shape": "C1-O2-C3-C4 -71°; O2-C3-C4-C5 -56°; C3-C4-C5-N6 178°; C4-C5-N6-H16 -61°; C4-N7-O8-H18 -179°", "energy_above_the_lowest_kj_per_mol": 5.1}

### COC/C(COc1ccccc1)=N/O

{"conformer": "1", "shape": "C1-O2-C3-C4 -172°; O2-C3-C4-C5 58°; C3-C4-C5-O6 42°; C4-C5-O6-C7 70°; C5-O6-C7-C8 4°", "energy_above_the_lowest_kj_per_mol": 0.0}
{"conformer": "2", "shape": "C1-O2-C3-C4 -72°; O2-C3-C4-C5 -60°; C3-C4-C5-O6 -44°; C4-C5-O6-C7 -70°; C5-O6-C7-C8 -5°", "energy_above_the_lowest_kj_per_mol": 0.4}
{"conformer": "3", "shape": "C1-O2-C3-C4 -73°; O2-C3-C4-C5 -63°; C3-C4-C5-O6 -26°; C4-C5-O6-C7 175°; C5-O6-C7-C8 -176°", "energy_above_the_lowest_kj_per_mol": 4.6}

### COC/C(C[N+](=O)[O-])=N/O

{"conformer": "1", "shape": "C1-O2-C3-C4 73°; O2-C3-C4-C5 53°; C3-C4-C5-N6 102°; C4-C5-N6-O7 -29°; C4-N9-O10-H18 179°", "energy_above_the_lowest_kj_per_mol": 0.0}
{"conformer": "2", "shape": "C1-O2-C3-C4 -77°; O2-C3-C4-C5 -55°; C3-C4-C5-N6 120°; C4-C5-N6-O7 -31°; C4-N9-O10-H18 178°", "energy_above_the_lowest_kj_per_mol": 0.0}
{"conformer": "3", "shape": "C1-O2-C3-C4 178°; O2-C3-C4-C5 -50°; C3-C4-C5-N6 -101°; C4-C5-N6-O7 29°; C4-N9-O10-H18 180°", "energy_above_the_lowest_kj_per_mol": 0.2}
{"conformer": "4", "shape": "C1-O2-C3-C4 -168°; O2-C3-C4-C5 42°; C3-C4-C5-N6 31°; C4-C5-N6-O7 -139°; C4-N9-O10-H18 179°", "energy_above_the_lowest_kj_per_mol": 0.3}

### COC/C(C[N+](=O)[O-])=N\O

{"conformer": "1", "shape": "C1-O2-C3-C4 -171°; O2-C3-C4-C5 11°; C3-C4-C5-N6 63°; C4-C5-N6-O7 -164°; C4-N9-O10-H18 -180°", "energy_above_the_lowest_kj_per_mol": 0.0}
{"conformer": "2", "shape": "C1-O2-C3-C4 74°; O2-C3-C4-C5 58°; C3-C4-C5-N6 74°; C4-C5-N6-O7 5°; C4-N9-O10-H18 180°", "energy_above_the_lowest_kj_per_mol": 8.9}

### COC/C(C[Si](C)(C)C)=N\O

{"conformer": "1", "shape": "C1-O2-C3-C4 175°; O2-C3-C4-C5 -10°; C3-C4-C5-Si6 -83°; C4-C5-Si6-C7 53°; C4-N10-O11-H28 -178°", "energy_above_the_lowest_kj_per_mol": 0.0}
{"conformer": "2", "shape": "C1-O2-C3-C4 81°; O2-C3-C4-C5 21°; C3-C4-C5-Si6 82°; C4-C5-Si6-C7 -47°; C4-N10-O11-H28 178°", "energy_above_the_lowest_kj_per_mol": 3.4}
{"conformer": "3", "shape": "C1-O2-C3-C4 -180°; O2-C3-C4-C5 -1°; C3-C4-C5-Si6 -179°; C4-C5-Si6-C7 62°; C4-N10-O11-H28 -180°", "energy_above_the_lowest_kj_per_mol": 5.9}

### COC/C(Cc1ccc(Cl)cc1)=N/O

{"conformer": "1", "shape": "C1-O2-C3-C4 73°; O2-C3-C4-C5 52°; C3-C4-C5-C6 -89°; C4-C5-C6-C7 -72°; C4-N13-O14-H26 177°", "energy_above_the_lowest_kj_per_mol": 0.0}
{"conformer": "2", "shape": "C1-O2-C3-C4 -69°; O2-C3-C4-C5 -55°; C3-C4-C5-C6 -78°; C4-C5-C6-C7 -74°; C4-N13-O14-H26 178°", "energy_above_the_lowest_kj_per_mol": 0.4}
{"conformer": "3", "shape": "C1-O2-C3-C4 -68°; O2-C3-C4-C5 -52°; C3-C4-C5-C6 -75°; C4-C5-C6-C7 -80°; C4-N13-O14-H26 178°", "energy_above_the_lowest_kj_per_mol": 0.4}
{"conformer": "4", "shape": "C1-O2-C3-C4 176°; O2-C3-C4-C5 -50°; C3-C4-C5-C6 -64°; C4-C5-C6-C7 -75°; C4-N13-O14-H26 178°", "energy_above_the_lowest_kj_per_mol": 1.8}
{"conformer": "5", "shape": "C1-O2-C3-C4 -179°; O2-C3-C4-C5 50°; C3-C4-C5-C6 70°; C4-C5-C6-C7 73°; C4-N13-O14-H26 -177°", "energy_above_the_lowest_kj_per_mol": 1.9}